**Computed proton affinity by substituent (gas phase, 298.15 K, ±1.9 kJ/mol)**

{"substituent": "trifluoromethoxy", "molecule": "C#CCPCOC(F)(F)F", "product": "C#CC[PH2+]COC(F)(F)F", "proton_affinity_kj_per_mol": 844.7}
{"substituent": "chloro", "molecule": "C#CCPCCl", "product": "C#CC[PH2+]CCl", "proton_affinity_kj_per_mol": 859.8}
{"substituent": "difluoromethyl", "molecule": "C#CCPCC(F)F", "product": "C#CC[PH2+]CC(F)F", "proton_affinity_kj_per_mol": 876.3}
{"substituent": "H", "molecule": "C#CCPC", "product": "C#CC[PH2+]C", "proton_affinity_kj_per_mol": 894.2}
{"substituent": "methylthio", "molecule": "C#CCPCSC", "product": "C#CC[PH2+]CSC", "proton_affinity_kj_per_mol": 894.2}
{"substituent": "isopropenyl", "molecule": "C#CCPCC(=C)C", "product": "C#CC[PH2+]CC(=C)C", "proton_affinity_kj_per_mol": 903.0}
{"substituent": "hydroxymethyl", "molecule": "C#CCPCCO", "product": "C#CC[PH2+]CCO", "proton_affinity_kj_per_mol": 914.1}
{"substituent": "benzyl", "molecule": "C#CCPCCc1ccccc1", "product": "C#CC[PH2+]CCc1ccccc1", "proton_affinity_kj_per_mol": 922.1}